# Vibrations (calculated, gas phase, harmonic)

## C(COc1nnsn1)CO[C@H]1CS[C@@H]2CCC[C@@H]2C1, C12H19N3O2S2

Frequencies (harmonic, cm-1): 20, 41, 42, 48, 73, 88, 107, 134, 149, 181, 210, 236, 261, 290, 298, 310, 325, 359, 398, 431, 459, 493, 534, 550, 568, 636, 655, 683, 723, 746, 757, 777, 789, 805, 831, 845, 876, 881, 887, 903, 917, 946, 954, 963, 968, 1008, 1021, 1037, 1058, 1062, 1079, 1083, 1114, 1128, 1142, 1158, 1170, 1194, 1204, 1219, 1240, 1245, 1262, 1265, 1282, 1285, 1294, 1312, 1321, 1323, 1340, 1345, 1359, 1365, 1371, 1382, 1392, 1409, 1417, 1442, 1459, 1473, 1482, 1494, 1502, 1510, 1521, 1528, 1560, 2973, 3006, 3027, 3037, 3045, 3048, 3053, 3057, 3062, 3067, 3071, 3075, 3085, 3099, 3102, 3106, 3114, 3120, 3140
Zero-point energy: 197.7 kcal/mol
Entropy at 298.15 K (vibrations below 60 cm^-1 counted as 60): 571.0 J/(mol K)
Rotational constants (GHz): 0.429, 0.262, 0.190

## C(/CS[C@H]1CCCCCS1)=N/c1cnnc2scnc12, C13H16N4S3

Frequencies (harmonic, cm-1): 16, 32, 42, 56, 62, 93, 126, 161, 171, 180, 214, 215, 237, 257, 268, 296, 310, 351, 371, 388, 443, 458, 491, 495, 503, 538, 583, 624, 628, 662, 692, 692, 707, 717, 754, 785, 792, 805, 824, 865, 877, 890, 903, 916, 922, 951, 960, 962, 992, 1026, 1039, 1066, 1102, 1106, 1129, 1165, 1189, 1194, 1199, 1222, 1230, 1241, 1271, 1276, 1282, 1304, 1305, 1323, 1334, 1336, 1376, 1381, 1394, 1402, 1415, 1442, 1465, 1467, 1478, 1481, 1489, 1499, 1501, 1557, 1604, 1713, 3020, 3023, 3024, 3040, 3046, 3050, 3062, 3069, 3074, 3077, 3087, 3106, 3127, 3145, 3192, 3213
Zero-point energy: 176.7 kcal/mol
Entropy at 298.15 K (vibrations below 60 cm^-1 counted as 60): 583.5 J/(mol K)
Rotational constants (GHz): 0.483, 0.187, 0.153

## C(/CS[C@H]1CCCCCS1)=N\c1cnnc2scnc12, C13H16N4S3

Frequencies (harmonic, cm-1): 12, 21, 38, 54, 69, 79, 124, 156, 171, 193, 208, 225, 246, 276, 283, 288, 311, 329, 346, 378, 402, 448, 468, 490, 498, 527, 584, 614, 622, 646, 661, 681, 708, 738, 777, 791, 796, 823, 837, 850, 866, 870, 904, 922, 930, 943, 979, 999, 1001, 1038, 1066, 1078, 1094, 1105, 1123, 1164, 1196, 1206, 1214, 1233, 1235, 1242, 1246, 1278, 1279, 1293, 1306, 1321, 1337, 1342, 1375, 1378, 1393, 1398, 1400, 1439, 1454, 1465, 1480, 1484, 1484, 1499, 1500, 1568, 1602, 1705, 3018, 3022, 3023, 3035, 3040, 3060, 3063, 3065, 3067, 3073, 3080, 3088, 3099, 3138, 3202, 3214
Zero-point energy: 176.5 kcal/mol
Entropy at 298.15 K (vibrations below 60 cm^-1 counted as 60): 585.4 J/(mol K)
Rotational constants (GHz): 0.405, 0.187, 0.160

## C(/Cc1c[nH]cn1)=N/[C@H]1CC[C@H]2NOC[C@@H]2C1, C12H18N4O

Frequencies (harmonic, cm-1): 6, 36, 37, 71, 90, 134, 156, 187, 236, 270, 310, 325, 347, 360, 386, 437, 512, 518, 539, 573, 595, 653, 682, 693, 702, 731, 764, 812, 841, 848, 855, 874, 897, 924, 943, 948, 957, 968, 982, 994, 997, 1050, 1067, 1079, 1094, 1107, 1128, 1136, 1143, 1152, 1182, 1195, 1201, 1209, 1248, 1252, 1272, 1295, 1303, 1323, 1325, 1331, 1345, 1360, 1363, 1376, 1386, 1395, 1408, 1413, 1426, 1449, 1471, 1483, 1489, 1493, 1501, 1528, 1530, 1606, 1708, 3005, 3024, 3026, 3027, 3040, 3048, 3057, 3064, 3076, 3084, 3087, 3092, 3095, 3116, 3264, 3279, 3394, 3681
Zero-point energy: 189.4 kcal/mol
Entropy at 298.15 K (vibrations below 60 cm^-1 counted as 60): 511.5 J/(mol K)
Rotational constants (GHz): 1.295, 0.202, 0.186

## C(/Cc1ccccc1C[C@H]1CCOC1)=N/c1ccsc1, C17H19NOS

Frequencies (harmonic, cm-1): 34, 42, 50, 60, 70, 81, 93, 100, 119, 186, 199, 235, 261, 297, 311, 340, 379, 419, 452, 478, 485, 513, 518, 576, 597, 639, 659, 687, 692, 716, 724, 747, 764, 794, 816, 825, 851, 852, 856, 874, 885, 890, 892, 934, 946, 947, 954, 967, 989, 1000, 1001, 1007, 1066, 1069, 1093, 1095, 1118, 1131, 1157, 1178, 1182, 1197, 1201, 1215, 1238, 1243, 1255, 1256, 1272, 1296, 1309, 1314, 1330, 1334, 1343, 1365, 1395, 1398, 1406, 1421, 1443, 1475, 1485, 1494, 1504, 1514, 1530, 1533, 1570, 1625, 1651, 1696, 2991, 3020, 3025, 3039, 3068, 3078, 3090, 3100, 3102, 3106, 3110, 3124, 3168, 3173, 3190, 3205, 3213, 3231, 3254
Zero-point energy: 203.7 kcal/mol
Entropy at 298.15 K (vibrations below 60 cm^-1 counted as 60): 575.0 J/(mol K)
Rotational constants (GHz): 0.453, 0.234, 0.181

## C(Cc1nn[nH]n1)CC1CC1, C7H12N4

Frequencies (harmonic, cm-1): 20, 62, 73, 123, 150, 257, 264, 356, 366, 429, 493, 580, 674, 733, 745, 776, 801, 830, 839, 887, 931, 966, 974, 1029, 1051, 1062, 1065, 1085, 1099, 1131, 1138, 1143, 1183, 1192, 1204, 1227, 1256, 1258, 1313, 1340, 1365, 1372, 1399, 1432, 1476, 1480, 1488, 1492, 1496, 1521, 1553, 3019, 3037, 3064, 3066, 3087, 3126, 3141, 3142, 3148, 3227, 3240, 3666
Zero-point energy: 123.1 kcal/mol
Entropy at 298.15 K (vibrations below 60 cm^-1 counted as 60): 421.4 J/(mol K)
Rotational constants (GHz): 2.105, 0.686, 0.593